## Calculated geometry (isolated molecules, Å, at the energy minimum)

22
C7H12O3
O 1.3342 -0.2134 -1.6778
H -0.6870 1.8530 0.9629
O -0.8900 -1.0974 2.5625
C 0.8368 0.2928 -4.0028
H 0.0349 0.9833 -3.7540
C 0.1284 0.0594 0.2868
H 0.4206 -0.7033 -4.1415
H -2.2112 0.4814 2.4402
H 2.2876 1.2765 -2.7428
O 0.5285 1.8466 -1.2514
H -1.2242 -2.6680 3.7856
C 0.6627 0.6876 -0.9391
C -1.4499 -1.6069 3.7510
H 1.2881 0.6121 -4.9416
H -1.0212 -1.1177 4.6306
H -0.7018 0.8260 3.2821
C -0.5460 0.7977 1.1670
H 2.6908 -0.4071 -3.1427
H -2.5350 -1.4681 3.7662
H 0.3019 -0.9943 0.4394
C 1.8826 0.2815 -2.9121
C -1.1310 0.2783 2.4315
SMILES: CCOC(=O)/C=C/COC

27
C8H16O2Si
C -1.4616 2.3504 2.0961
H -0.6245 -0.5963 -2.7009
H -2.3105 4.2752 1.6612
O -1.6288 1.9112 0.7364
H -0.4390 2.7008 2.2254
H -2.3802 3.8036 3.3623
O 0.0395 0.4446 1.0770
H 2.8684 0.1529 -1.4152
C -0.7963 0.9322 0.3514
H -3.4838 3.0673 2.1956
H 0.6457 -3.1784 -2.8247
C -0.3358 -0.4166 -1.6669
C -2.4723 3.4407 2.3401
C 1.4993 -2.5748 -2.5110
H 0.3027 -2.0418 1.2558
C -1.0418 0.5445 -1.0533
H 2.3975 0.1160 0.2899
C 0.5223 -2.6147 0.3577
H -1.8309 1.0888 -1.5559
C 2.5786 -0.4981 -0.5891
H 1.8109 -1.9690 -3.3638
H 1.3087 -3.3359 0.5887
H 2.3172 -3.2570 -2.2741
Si 1.0735 -1.5041 -1.0346
H 3.4193 -1.1630 -0.3818
H -1.6088 1.4980 2.7575
H -0.3691 -3.1767 0.0762
SMILES: CCOC(=O)/C=C\[Si](C)(C)C

26
C12H11NO2
H -2.2930 0.4568 -4.9086
C 2.1797 -0.1022 2.2378
H -1.4748 0.4098 3.3562
C -1.3405 -0.0649 -4.9722
H -0.3067 1.2331 -3.5792
O -1.2728 -0.3117 -2.6130
H -2.5137 -1.0357 -0.7131
C -1.3458 -0.6775 0.9705
O 0.4356 0.3026 -1.2918
H -0.8036 0.3020 -5.8451
H -1.5343 -1.1267 -5.1073
H 3.2060 -0.2598 1.9406
C 1.1434 -0.4711 1.3953
C -0.4489 0.2780 3.0390
C -0.5151 0.1760 -3.7353
H 0.3689 1.1088 4.8434
H 0.4374 -0.3503 -3.7673
C -0.6629 -0.1805 -1.4217
C 1.9021 0.4785 3.4768
C 0.5799 0.6692 3.8800
C 2.9778 0.8648 4.3433
N 3.8474 1.1740 5.0435
C -0.1862 -0.2736 1.7792
H -2.1905 -1.0056 1.5675
C -1.5561 -0.6842 -0.3563
H 1.3667 -0.9099 0.4379
SMILES: CCOC(=O)/C=C\c1ccc(C#N)cc1

29
C12H14O3
C 0.0026 5.6803 1.1336
C -1.1135 1.1786 1.4700
O 0.5341 -4.5952 -1.5573
O -0.4389 3.3529 1.1608
H -2.0130 -2.6466 1.5383
H 1.6708 -5.4661 -2.9613
H 1.4197 4.1063 0.6785
H 0.6641 -0.1258 -0.6472
C 0.3706 4.3528 0.5228
H 0.1784 4.3282 -0.5488
C 0.2451 -1.0968 -0.4432
C -1.2890 -0.1562 1.3674
C 0.6905 -2.1989 -1.1654
H -1.0526 5.8959 0.9786
H 1.4484 -2.0545 -1.9195
C 0.1631 -3.4628 -0.9109
H 0.5888 6.4721 0.6701
H -2.0300 -0.5337 2.0654
H -1.2190 -4.6015 0.2580
C -0.7354 -1.2279 0.5447
C -0.8167 -3.6164 0.0717
O 0.5856 1.8308 -0.1257
C -1.2514 -2.5156 0.7803
C 1.5148 -4.4667 -2.5701
H 0.2033 5.6824 2.2028
H -1.7156 1.6872 2.2094
H 1.1696 -3.8108 -3.3704
C -0.2264 2.0916 0.7322
H 2.4521 -4.0833 -2.1647
SMILES: CCOC(=O)/C=C\c1ccc(OC)cc1